# Bonds broken and formed, calculated (isolated molecules, 298.15 K, bond dissociation enthalpies in kJ/mol, machine-learned potential, ±2 kJ/mol)

CCc1cccc(F)n1 + Br (hydrogen bromide) → Fc1cccc(Br)n1 + CC (ethane); broken C-C in CCc1cccc(F)n1 421.2, Br-H in Br (hydrogen bromide) 364.7; formed C-Br in Fc1cccc(Br)n1 325.9, C-H in CC (ethane) 422.8; ΔH 785.9 - 748.7 = 37.2 kJ/mol

CCc1cccc(S)n1 + BrBr (bromine) → Sc1cccc(CCBr)n1 + Br (hydrogen bromide); broken C-H in CCc1cccc(S)n1 426.5, Br-Br in BrBr (bromine) 192.5; formed C-Br in Sc1cccc(CCBr)n1 301.6, H-Br in Br (hydrogen bromide) 364.7; ΔH 619.0 - 666.3 = -47.3 kJ/mol